Distorted molecules, computed forces (eV/Å, ±0.009) and positions (Å). Atoms in the order of the SMILES, hydrogens last

**[N-]=[N+]=CC(=O)CCO**

Energy above the relaxed shape: 9.797 eV

atom	Fx (eV/Å)	Fy (eV/Å)	Fz (eV/Å)	x (Å)	y (Å)	z (Å)
N1	2.561	-2.030	3.742	-1.411	-0.367	-3.062
N2	-34.585	4.543	-20.767	-0.501	-0.663	-2.259
C3	36.661	-5.005	15.655	0.422	-0.701	-1.827
C4	-2.554	-1.284	-2.886	0.690	-0.355	-0.329
O5	1.048	-0.331	-0.265	1.658	-0.537	0.339
C6	-1.014	-7.300	9.211	-0.620	0.162	0.076
C7	-10.609	-8.767	0.518	-0.307	0.637	1.647
O8	9.324	8.087	1.347	0.645	1.361	1.690
H9	-2.985	2.081	1.538	1.515	-1.414	-2.433
H10	-2.224	9.219	-4.147	-0.815	1.024	-0.144
H11	2.884	0.373	-1.890	-1.676	-0.381	0.374
H12	2.898	-0.815	-1.520	-1.391	1.094	2.156
H13	0.054	1.471	-0.375	-0.226	-0.392	2.187
H14	-1.460	-0.241	-0.160	1.561	1.022	1.772

**CC(=O)C[C@@H](O)/C=C/C1CC1**

Energy above the relaxed shape: 5.804 eV

atom	Fx (eV/Å)	Fy (eV/Å)	Fz (eV/Å)	x (Å)	y (Å)	z (Å)
C1	2.681	-0.575	-3.570	2.982	3.103	1.309
C2	-0.091	-1.779	6.106	1.989	2.071	1.559
O3	-0.518	-0.622	-3.818	1.736	1.977	2.825
C4	5.157	2.451	-1.289	1.386	1.069	0.524
C5	-9.062	4.479	-9.795	0.662	-0.052	1.159
O6	-3.406	-7.621	-8.889	-0.536	0.448	1.757
C7	-0.936	0.328	-0.875	0.185	-0.948	-0.058
C8	6.373	6.095	9.479	-1.170	-1.077	-0.513
C9	-4.125	-6.799	-8.864	-1.466	-1.881	-1.444
C10	-1.202	-4.335	3.819	-2.739	-2.739	-1.404
C11	3.373	0.187	-5.328	-2.933	-1.613	-2.151
H12	-1.455	0.960	1.899	3.858	2.596	0.647
H13	-0.087	1.423	-0.217	2.547	3.608	0.464
H14	-0.832	-0.985	-0.828	3.381	3.749	2.134
H15	-0.996	-0.918	-0.231	0.940	1.802	-0.156
H16	-2.765	0.841	2.135	2.397	0.686	-0.186
H17	6.462	-5.649	7.080	1.222	-0.506	1.699
H18	4.067	7.622	9.827	-0.241	0.916	2.354
H19	-1.701	0.233	1.304	1.055	-1.288	-0.750
H20	0.356	-0.271	-0.142	-1.940	-0.572	0.084
H21	-0.696	0.871	0.452	-0.698	-2.386	-2.078
H22	0.242	2.362	0.608	-2.766	-3.838	-1.798
H23	0.987	-0.950	-0.367	-3.347	-2.594	-0.473
H24	-1.690	2.601	1.434	-3.431	-0.788	-1.878
H25	-0.137	0.050	0.064	-2.836	-1.690	-3.232